## Conformers (calculated, isolated molecules, atoms numbered as in the SMILES, hydrogens last, ±0.4 kJ/mol)

### CCCOC(=O)/C=C\c1cccs1

conformer	shape	relative energy (kJ/mol)
1	C1-C2-C3-O4 -64°; C2-C3-O4-C5 177°; C3-O4-C5-O6 0°; O4-C5-C7-C8 179°; C7-C8-C9-C10 0°	0.0
2	C1-C2-C3-O4 180°; C2-C3-O4-C5 179°; C3-O4-C5-O6 0°; O4-C5-C7-C8 -179°; C7-C8-C9-C10 -1°	0.5
3	C1-C2-C3-O4 60°; C2-C3-O4-C5 82°; C3-O4-C5-O6 2°; O4-C5-C7-C8 177°; C7-C8-C9-C10 2°	0.6

### CC(=O)CCNC(=O)[C@@H](N)C(C)(C)C

conformer	shape	relative energy (kJ/mol)
1	C1-C2-C4-C5 173°; C2-C4-C5-N6 -62°; C4-C5-N6-C7 -79°; C5-N6-C7-O8 -10°; N6-C7-C9-N10 133°	0.0
2	C1-C2-C4-C5 86°; C2-C4-C5-N6 53°; C4-C5-N6-C7 -88°; C5-N6-C7-O8 -17°; N6-C7-C9-N10 -31°	0.5
3	C1-C2-C4-C5 -179°; C2-C4-C5-N6 63°; C4-C5-N6-C7 87°; C5-N6-C7-O8 2°; N6-C7-C9-N10 137°	4.1
4	C1-C2-C4-C5 -170°; C2-C4-C5-N6 63°; C4-C5-N6-C7 78°; C5-N6-C7-O8 3°; N6-C7-C9-N10 7°	5.3

### F[C@@H](Cc1ccc(Cl)cc1)C(F)(F)F

conformer	shape	relative energy (kJ/mol)
1	F1-C2-C3-C4 -66°; C2-C3-C4-C5 79°; F1-C2-C11-F12 -64°	0.0
2	F1-C2-C3-C4 -166°; C2-C3-C4-C5 76°; F1-C2-C11-F12 174°	4.6
3	F1-C2-C3-C4 63°; C2-C3-C4-C5 105°; F1-C2-C11-F12 -175°	5.4

### N#Cc1cc(CO)ccn1

conformer	shape	relative energy (kJ/mol)
1	C4-C5-C6-O7 -179°; C5-C6-O7-H14 -179°	0.0
2	C4-C5-C6-O7 21°; C5-C6-O7-H14 69°	0.5
3	C4-C5-C6-O7 0°; C5-C6-O7-H14 -179°	0.6